**Calculated geometry (gas phase, Å, at the energy minimum)**

CC(C)(C)[C@]12SC[C@@H](S(C)(=O)=O)[C@@H]1[C@H](F)[C@@H]2C=O, C12H19FO3S2

37
CC(C)(C)[C@]12SC[C@@H](S(C)(=O)=O)[C@@H]1[C@H](F)[C@@H]2C=O
H 1.629 1.927 -1.723
C -1.011 -1.652 -0.132
S 2.335 -0.162 -0.657
H -2.985 1.329 -2.321
H -1.407 -2.436 -0.773
C 1.908 0.217 2.470
C 0.830 -0.496 0.340
O -0.767 1.692 -3.969
H -0.878 -2.674 2.408
H -1.424 0.759 1.715
H 2.862 0.368 1.966
C -0.566 0.471 2.318
C 0.298 -1.974 0.657
C 0.154 -2.567 2.035
H 0.067 2.349 0.494
C 1.362 0.884 -1.855
C -2.683 0.393 -2.783
O -0.578 -0.778 -3.766
H 0.902 -2.673 0.078
C 0.740 0.526 1.522
H 1.650 0.568 -2.857
H 0.348 -1.274 -1.515
H 0.955 2.603 1.980
H 1.880 -0.801 2.850
H 1.865 0.899 3.320
H -0.483 1.176 3.145
H 1.832 2.140 0.528
O 1.090 -2.965 2.685
F -2.053 -1.230 0.670
C -0.166 -0.593 -0.826
H -0.635 1.532 -1.156
H -3.218 0.243 -3.718
S -0.974 0.489 -3.218
C 0.909 1.986 1.082
H -2.841 -0.449 -2.115
C -0.171 0.676 -1.636
H -0.773 -0.504 2.753

Rotational constants (GHz): 0.590, 0.265, 0.236

CC(C)(C)[C@H]1[C@@H](C(N)(F)F)CNC[C@@H]1C(F)(F)F, C11H19F5N2

37
CC(C)(C)[C@H]1[C@@H](C(N)(F)F)CNC[C@@H]1C(F)(F)F
H -2.137 -1.384 -0.125
F -0.109 -0.764 3.053
H 0.440 0.036 -2.176
C 0.457 -0.162 -0.030
C 0.025 -1.669 -0.010
H 1.925 1.954 1.075
F -2.046 -0.244 -2.019
C 0.837 2.113 1.028
H 0.861 3.667 -0.272
C 0.083 0.621 -1.330
C 0.996 -2.494 0.851
C -1.404 -1.902 0.484
H -0.548 -1.872 -2.129
H 1.553 -0.200 -0.095
H 0.557 2.767 1.848
N 0.444 2.748 -0.217
H 1.930 1.698 -1.314
H 1.178 -2.105 -1.810
C 0.858 1.938 -1.352
H 0.760 -3.551 0.725
C 0.622 0.241 2.561
F 0.541 1.217 3.483
H 0.016 -3.343 -1.357
C 0.153 0.741 1.203
C 0.171 -2.266 -1.419
H 0.661 2.480 -2.272
H -1.532 -1.589 1.516
H -1.643 2.374 -0.379
N -2.140 1.539 -0.674
H -1.624 -2.970 0.437
H 0.942 -2.278 1.910
H 2.026 -2.344 0.521
C -1.389 0.896 -1.665
F 1.902 -0.158 2.547
H -3.058 1.766 -1.032
H -0.924 0.883 1.294
F -1.386 1.617 -2.857

Rotational constants (GHz): 0.590, 0.359, 0.279

CC(C)(C)[C@H]1[C@H](CCc2cnsn2)N[C@]2(C(=O)c3ncsn3)C[C@H]12, C16H21N5OS2

45
CC(C)(C)[C@H]1[C@H](CCc2cnsn2)N[C@]2(C(=O)c3ncsn3)C[C@H]12
N 2.331 3.121 1.653
H 1.821 -2.326 0.682
C -2.084 -2.302 0.560
H -1.408 -3.119 0.773
C 0.563 -0.650 0.234
S 3.444 2.982 0.474
C 2.078 1.895 2.076
H 0.119 -2.290 -1.108
H -0.285 1.492 -1.470
C -2.662 0.005 1.539
C -1.641 -0.941 1.030
C -0.081 -0.522 -2.302
H 2.160 -0.755 2.574
H -2.454 -0.860 -1.059
C 1.934 -1.257 0.475
C 2.818 0.882 1.411
H -1.834 -1.495 -3.163
N -2.748 1.997 3.024
C -0.776 -1.351 -3.383
N -0.272 -0.795 1.444
C -0.699 0.877 -2.269
H -2.502 3.914 3.863
H -0.313 -2.336 -3.474
C -2.248 3.203 3.092
H 0.669 0.423 0.051
H -0.701 -0.853 -4.351
H -3.139 -2.515 0.645
C -0.229 -1.262 -0.952
C -2.194 1.378 1.941
C 1.396 -0.390 -2.677
H 0.010 -1.625 1.953
H 2.539 -1.168 -0.425
O -3.844 -0.254 1.574
H 1.893 -1.362 -2.675
H 1.347 1.723 2.853
N -1.320 2.023 1.196
N 3.627 1.366 0.478
H -1.780 0.845 -2.132
S -1.142 3.527 1.836
C 2.686 -0.591 1.634
H -0.504 1.379 -3.217
H 1.931 0.273 -1.996
H 1.484 0.028 -3.681
H 3.678 -1.030 1.724
C -1.669 -1.288 -0.454

Rotational constants (GHz): 0.236, 0.213, 0.144

CC(C)(C)[C@H]1[C@@H](C(F)(F)F)c2nnoc2[C@H]1CN, C11H16F3N3O

34
CC(C)(C)[C@H]1[C@@H](C(F)(F)F)c2nnoc2[C@H]1CN
H -2.131 0.178 -0.657
H -0.697 1.960 -2.190
C 0.739 1.249 -0.714
H -1.478 1.384 1.363
F 2.150 -2.836 0.932
H 2.664 0.496 -1.426
N -0.539 -3.730 -0.147
H 2.126 1.153 0.977
H 1.524 0.913 -2.714
H 0.534 1.764 1.408
C 0.849 -1.462 -0.446
O -2.445 -2.594 0.226
C -0.284 2.270 -1.228
H -1.111 2.410 -0.533
H 0.201 3.236 -1.367
H -3.189 0.469 2.661
H 1.442 -1.709 -1.327
H 2.349 2.183 -1.811
C 1.889 1.199 -1.725
C -1.598 0.303 1.391
H -0.851 -0.100 2.080
H -0.223 -0.272 -1.763
H 1.647 2.768 0.492
C -1.474 -1.751 -0.004
F 2.961 -0.902 0.490
C 1.288 1.747 0.626
N -2.980 0.030 1.776
N -1.723 -3.971 0.106
H -3.133 -0.963 1.897
F 1.309 -1.090 1.865
C -0.303 -2.383 -0.234
C 0.039 -0.128 -0.710
C 1.817 -1.559 0.721
C -1.369 -0.262 -0.013

Rotational constants (GHz): 0.527, 0.420, 0.302

CC(C)(C)[C@H]1[C@H](CO)CCC[C@H]2CCC[C@H]21, C15H28O

44
CC(C)(C)[C@H]1[C@H](CO)CCC[C@H]2CCC[C@H]21
C 2.267 -1.541 -0.494
H 1.701 3.446 0.870
H -1.005 -3.385 -1.006
H 3.412 0.587 -0.442
H -1.712 -2.562 -2.382
H 0.399 -1.567 0.439
H -3.469 1.535 -0.312
H 2.736 -1.231 -1.434
H -2.141 0.117 -1.780
H -3.131 -1.988 -0.595
H -1.167 1.717 -0.276
H 0.794 -2.406 -2.182
C 0.120 -1.695 -1.705
H 0.583 0.780 -1.434
H 2.657 1.497 2.189
O 2.246 -2.965 -0.397
H -1.826 -1.826 0.545
H -1.006 1.394 2.065
C 0.508 0.427 -0.398
H 0.053 2.866 1.054
H 2.112 -0.143 1.855
C -2.114 -0.101 -0.709
C 0.947 2.787 0.439
C -1.200 -2.398 -1.431
H -0.918 -0.345 1.929
H -0.044 -0.891 -2.426
H 3.149 -3.281 -0.439
H 2.612 1.788 -1.452
H 0.982 1.049 2.470
C 1.826 0.905 1.800
C -1.359 0.547 1.483
C 0.811 -1.095 -0.459
C -2.905 0.470 1.495
C -3.320 0.504 0.015
H 3.432 2.272 0.031
C -2.108 -1.617 -0.489
C 2.816 1.493 -0.421
H 2.846 -1.136 0.332
C -0.970 0.677 -0.003
C 1.505 1.358 0.371
H -3.347 1.289 2.060
H -4.243 -0.042 -0.177
H -3.239 -0.455 1.962
H 0.710 3.162 -0.560

Rotational constants (GHz): 0.618, 0.497, 0.328

CC(C)(C)[C@H]1[C@H](F)[C@@]1(O)F, C7H12F2O

22
CC(C)(C)[C@H]1[C@H](F)[C@@]1(O)F
C -1.197 1.252 -1.147
H 1.397 2.118 -1.108
H 0.880 0.111 -2.483
H 0.739 2.276 0.524
H -0.211 -1.146 -1.919
F 1.604 -1.500 1.097
O 0.381 -0.900 2.910
C -0.803 -1.593 0.846
H 1.413 -1.006 -1.227
C 0.022 0.539 -0.561
H -1.995 0.542 -1.367
H -0.928 1.760 -2.073
H -0.652 -2.247 0.000
C 1.103 1.563 -0.217
C 0.390 -1.077 1.562
C 0.560 -0.444 -1.600
H -1.585 1.997 -0.451
H 1.986 1.070 0.190
C -0.416 -0.133 0.732
F -1.903 -1.928 1.580
H 0.233 -1.752 3.332
H -1.017 0.499 1.379

Rotational constants (GHz): 1.807, 1.014, 0.853